# Acidities (computed, gas phase, 298.15 K, from a machine-learned potential, ±0.6 kcal/mol)

## CS(=O)(=O)C1CCC(S)CC1

| ion formed | atom | deprotonation enthalpy (kcal/mol) |
| --- | --- | --- |
| CS(=O)(=O)C1CCC([S-])CC1 | S | 341.0 |
| [CH2-]S(=O)(=O)C1CCC(S)CC1 | C | 363.0 |
| CS(=O)(=O)[C-]1CCC(S)CC1 | C | 364.7 |

## CC(=O)OCOC(=O)NCc1ccccc1

| ion formed | atom | deprotonation enthalpy (kcal/mol) |
| --- | --- | --- |
| CC(=O)OCOC(=O)[N-]Cc1ccccc1 | N | 349.0 |
| [CH2-]C(=O)OCOC(=O)NCc1ccccc1 | C | 363.5 |

## CC(=O)c1cscc1S(C)(=O)=O

| ion formed | atom | deprotonation enthalpy (kcal/mol) |
| --- | --- | --- |
| [CH2-]C(=O)c1cscc1S(C)(=O)=O | C | 350.2 |
| [CH2-]S(=O)(=O)c1cscc1C(C)=O | C | 356.2 |

## C=CC(O)C(O)Cc1ccncc1

| ion formed | atom | deprotonation enthalpy (kcal/mol) |
| --- | --- | --- |
| C=CC(O)C([O-])Cc1ccncc1 | O | 351.5 |
| C=CC([O-])C(O)Cc1ccncc1 | O | 352.3 |

## C#CCC(=O)OCCc1ccccc1

| ion formed | atom | deprotonation enthalpy (kcal/mol) |
| --- | --- | --- |
| C#C[CH-]C(=O)OCCc1ccccc1 | C | 349.6 |
| [C-]#CCC(=O)OCCc1ccccc1 | C | 369.2 |

## CC(C)c1cccc2cc(O)[nH]c12

| ion formed | atom | deprotonation enthalpy (kcal/mol) |
| --- | --- | --- |
| CC(C)c1cccc2cc([O-])[nH]c12 | O | 335.3 |
| CC(C)c1cccc2cc(O)[n-]c12 | N | 339.8 |